Bond strengths of OCC(CO)c1cccs1 (calculated, isolated molecules, 298.15 K, ±0.02 eV):

bond	radicals formed	bond dissociation enthalpy (eV)
C-H	OCC(CO)c1cc[c]s1 + hydrogen atom ([H])	5.103
C-H	OCC(CO)c1[c]ccs1 + hydrogen atom ([H])	5.011
C-H	OCC(CO)c1c[c]cs1 + hydrogen atom ([H])	5.008
C-C	OC[CH]CO + [c]1cccs1	4.708
O-H	[O]CC(CO)c1cccs1 + hydrogen atom ([H])	4.575
C-O	hydroxyl radical ([OH]) + [CH2]C(CO)c1cccs1	4.091
C-H	O[CH]C(CO)c1cccs1 + hydrogen atom ([H])	4.056
C-H	OC[C](CO)c1cccs1 + hydrogen atom ([H])	3.701
C-C	[CH2]O + OC[CH]c1cccs1	3.172